Calculated acidities (isolated molecules, 298.15 K, from a machine-learned potential, ±0.5 kcal/mol):

SN1CCOC(Cc2ccccc2)C1:

{"ion_formed": "[S-]N1CCOC(Cc2ccccc2)C1", "atom": "S", "deprotonation_enthalpy_kcal_per_mol": 347.5}

C#CC1CCNCC1:

{"ion_formed": "[C-]#CC1CCNCC1", "atom": "C", "deprotonation_enthalpy_kcal_per_mol": 378.4}
{"ion_formed": "C#CC1CC[N-]CC1", "atom": "N", "deprotonation_enthalpy_kcal_per_mol": 385.9}